# Reaction energies (calculated, gas phase, 298.15 K, from a machine-learned potential, ±0.7 kcal/mol)

reaction: type | ΔH (kcal/mol) | ΔG (kcal/mol)
- OB(O)c1ncns1 + chlorine, ClCl = OB(O)c1nc(Cl)ns1 + hydrogen chloride, Cl: chlorination of the aromatic ring | -33.4 | -32.8
- OB(O)c1ncns1 + nitric acid, O[N+](=O)[O-] = O=[N+]([O-])c1nsc(B(O)O)n1 + water, O: nitration of the aromatic ring with nitric acid | -27.2 | -25.9
- COCCC(=N)OCC(=O)O + methane, C = CCCOC + N=COCC(=O)O: exchange of groups with methane | 9.7 | 6.5
- COCCC(=N)OCC(=O)O + methylamine, CN = CNC(=O)COC(=N)CCOC + water, O: condensation of the acid with methylamine | -8.9 | -8.3
- COCCC(=N)OCC(=O)O + methanol, CO = COCCC(=N)OCC(=O)OC + water, O: esterification with methanol | -3.0 | -2.8
- COCCC(=N)OCC(=O)O + methane, C = CCC(=N)OCC(=O)O + dimethyl ether, COC: exchange of groups with methane | 7.0 | 4.8
- COCCC(=N)OCC(=O)O + chlorine, ClCl = COCC(Cl)C(=N)OCC(=O)O + hydrogen chloride, Cl: chlorination of a saturated carbon | -24.8 | -24.5
- COCCC(=N)OCC(=O)O = COCCC(=N)OC + carbon dioxide, O=C=O: loss of carbon dioxide | -6.4 | -18.0
- COCCC(=N)OCC(=O)O + chlorine, ClCl = N=C(CCOCCl)OCC(=O)O + hydrogen chloride, Cl: chlorination of a saturated carbon | -30.0 | -30.0
- COCCC(=N)OCC(=O)O + hydrogen, [H][H] = COCCC(N)OCC(=O)O: hydrogenation of the C=N bond | -14.4 | -6.0